A distorted molecule: computed positions (Å) and forces (eV/Å, ±0.009); atoms in the order of the SMILES, hydrogens last

# C#CC[C@H]1NC(=O)[C@H]1CCl

Energy above the relaxed shape: 9.331 eV

18
positions, forces
C 3.339 0.881 -0.945 -4.414 -0.965 1.474
C 2.096 0.800 -0.650 16.071 -0.584 -3.408
C 0.849 0.946 -0.613 -13.036 4.046 3.812
C 0.044 -0.298 -0.411 5.412 -2.578 -1.878
N 0.439 -1.389 0.761 35.263 3.121 -10.999
C -0.580 -1.394 1.054 -29.078 -7.386 19.676
O -1.075 -2.002 2.204 1.265 2.319 -4.530
C -1.215 -0.694 0.090 -9.466 5.800 -4.453
C -2.113 0.634 0.547 -3.541 -5.029 -0.270
Cl -2.878 1.585 -0.858 1.011 -0.947 1.027
H 4.403 0.709 -1.033 -0.606 0.260 0.062
H 0.704 1.546 0.377 -0.265 -0.288 -1.245
H 0.190 1.562 -1.361 1.731 -0.890 0.754
H 0.370 -0.861 -1.232 -0.198 -0.979 -1.721
H 1.548 -1.585 0.897 -4.222 -0.050 0.694
H -1.830 -1.310 -0.681 0.848 1.130 1.549
H -1.602 1.310 1.166 0.580 0.736 0.748
H -3.066 0.030 1.117 2.644 2.283 -1.292